Proton affinities of OC1C=COC=C1, calculated (isolated molecules, 298.15 K, ±0.4 kcal/mol):

| ion formed | atom | proton affinity (kcal/mol) |
| --- | --- | --- |
| OC1C=C[OH+]C=C1 | O | 171.5 |